Reaction energies, calculated (isolated molecules, 298.15 K, machine-learned potential, ±0.6 kcal/mol):

{"reaction": "C#CCC=CSCC=C + Br (hydrogen bromide) ⇌ C#CCC(Br)CSCC=C", "type": "addition of hydrogen bromide to the C=C bond", "reaction_enthalpy_kcal_per_mol": -16.9, "delta_g_kcal_per_mol": -5.2, "log10_k": 3.8}
{"reaction": "C#CCC=CSCC=C + [H][H] (hydrogen) ⇌ C=CCC=CSCC=C", "type": "hydrogenation of the C#C bond to C=C", "reaction_enthalpy_kcal_per_mol": -40.5, "delta_g_kcal_per_mol": -31.6, "log10_k": 23.1}